Calculated enthalpies of isomers (isolated molecules, 298.15 K, from a machine-learned potential, ±1.6 kJ/mol):

C9H13P

isomer: ΔH relative to the lowest isomer listed (kJ/mol)
Cc1ccccc1P(C)C: 5.9
Cc1ccc(P(C)C)cc1: 0.0

C16H21N3O2

O=C(N[C@@H]1N[C@@H]2[C@@H]3CNCC[C@H]3C[C@H]2O1)c1ccccc1: 96.6
O=C(N[C@@H]1N[C@@H]2[C@@H]3CNCC[C@@H]3C[C@H]2O1)c1ccccc1: 74.1
O=C(N[C@@H]1N[C@@H]2[C@@H]3CNCC[C@H]3C[C@@H]2O1)c1ccccc1: 16.9
O=C(N[C@@H]1N[C@@H]2[C@H]3CNCC[C@@H]3C[C@@H]2O1)c1ccccc1: 0.0

C16H24N6

CCc1ccncc1/C=C/Nc1nnnn1C(C)(C)C(C)C: 12.8
CCc1ccncc1/C=C\Nc1nnnn1C(C)(C)C(C)C: 0.0

C3H4F2N4O

NCC(F)(F)c1nnon1: 94.1
FC(F)COc1nnn[nH]1: 0.0